**Enthalpies of isomers, calculated (gas phase, 298.15 K, ±0.9 kcal/mol)**

**C19H30N4**

| isomer | ΔH relative to the lowest isomer listed (kcal/mol) |
| --- | --- |
| c1cc(NC[C@@H]2CN[C@@H]3CCC[C@@]34CCCCCC[C@H]24)ncn1 | 0.0 |
| c1nnc2c(n1)CCC[C@@H]2CCC[C@@H]1NCC[C@@H]2CCCC[C@@H]21 | 8.7 |
| CC[C@@H](CCc1cncnc1)C(C)(C)CC(C)(C)c1ccn[nH]1 | 9.3 |

**C9H7N5O**

| isomer | ΔH relative to the lowest isomer listed (kcal/mol) |
| --- | --- |
| C#CC#Cc1nc(C#N)nn1[C@@H](N)OC | 106.5 |
| C#CO[C@@H](c1cnncn1)c1ccn[nH]1 | 110.2 |
| O=C(Nc1ccncn1)c1cnccn1 | 0.0 |
| O=C(Nc1ncccn1)c1cnccn1 | 4.5 |
| O=C(Nc1nccnn1)c1cccnc1 | 29.1 |
| Oc1cnc(/C=N/c2ccnnc2)cn1 | 44.4 |

**C17H20ClNO2**

| isomer | ΔH relative to the lowest isomer listed (kcal/mol) |
| --- | --- |
| CC(C)(CC(=O)c1ccccc1CCO)c1cc[nH]c1Cl | 1.5 |
| Cc1cccc(Cl)c1C(=O)[C@@H](CC(C)(C)C)c1cnco1 | 0.0 |

**C15H14ClFN2O2S**

| isomer | ΔH relative to the lowest isomer listed (kcal/mol) |
| --- | --- |
| C#Cc1cc(C(=O)NC(=O)[C@@H]2CCCSC2)c(N)c(F)c1Cl | 12.9 |
| Cc1cccc(O[C@H]2[C@@H](Oc3cc(F)ncn3)CS[C@@H]2Cl)c1 | 0.0 |